**Calculated proton affinities of NC(=O)c1ccc2nc(C(=O)O)[nH]c2c1 (isolated molecules, 298.15 K, from a machine-learned potential, ±0.6 kcal/mol)**

{"ion_formed": "NC(=O)c1ccc2[nH+]c(C(=O)O)[nH]c2c1", "atom": "N", "proton_affinity_kcal_per_mol": 218.9}
{"ion_formed": "NC(=[OH+])c1ccc2nc(C(=O)O)[nH]c2c1", "atom": "O", "proton_affinity_kcal_per_mol": 210.7}
{"ion_formed": "NC(=O)c1ccc2nc(C(O)=[OH+])[nH]c2c1", "atom": "O", "proton_affinity_kcal_per_mol": 196.8}
{"ion_formed": "NC(=O)c1ccc2nc(C(=O)[OH2+])[nH]c2c1", "atom": "O", "proton_affinity_kcal_per_mol": 178.1}